**Conformers (calculated, gas phase, atoms numbered as in the SMILES, hydrogens last, ±0.004 eV)**

C/C=C/c1cccc(CC#N)c1

| conformer | shape | relative energy (eV) |
| --- | --- | --- |
| 1 | C2-C3-C4-C5 -171°; C7-C8-C9-C10 13° | 0.000 |
| 2 | C2-C3-C4-C5 -165°; C7-C8-C9-C10 97° | 0.019 |
| 3 | C2-C3-C4-C5 10°; C7-C8-C9-C10 98° | 0.019 |
| 4 | C2-C3-C4-C5 11°; C7-C8-C9-C10 -84° | 0.021 |

C/C=C\c1cccc(S(C)(=O)=O)c1

| conformer | shape | relative energy (eV) |
| --- | --- | --- |
| 1 | C2-C3-C4-C5 142°; C7-C8-S9-C10 87° | 0.000 |
| 2 | C2-C3-C4-C5 -144°; C7-C8-S9-C10 91° | 0.011 |
| 3 | C2-C3-C4-C5 40°; C7-C8-S9-C10 -90° | 0.015 |
| 4 | C2-C3-C4-C5 40°; C7-C8-S9-C10 90° | 0.019 |

C/C=C\c1cccc([S@@](C)=O)c1

| conformer | shape | relative energy (eV) |
| --- | --- | --- |
| 1 | C2-C3-C4-C5 144°; C7-C8-S9-C10 78° | 0.000 |
| 2 | C2-C3-C4-C5 141°; C7-C8-S9-C10 -109° | 0.012 |
| 3 | C2-C3-C4-C5 -41°; C7-C8-S9-C10 79° | 0.015 |
| 4 | C2-C3-C4-C5 40°; C7-C8-S9-C10 77° | 0.019 |
| 5 | C2-C3-C4-C5 -87°; C7-C8-S9-C10 -105° | 0.077 |